## Computed isomers (isolated molecules, 298.15 K)

### C14H19FN2O2 (±0.04 eV)

isomer: relative enthalpy (eV)
- O=C(Nc1ccccn1)[C@H]1CC[C@H](F)CC[C@H](O)C1: 0.000
- CCc1c(/N=C/[C@H]2CN[C@@H]2C)cc(F)c(OC)c1O: 2.464

### C11H10BrFN4O2 (±0.013 eV)

- N#C/C(=N/[C@@]1(F)[C@@H](/C=N/O)CC[C@H]1Br)c1cnco1: 0.000
- N#C/C(=N/[C@]1(F)[C@@H](Br)CC[C@@H]1/C=N/O)c1cnco1: 0.005
- N#C/C(=N/[C@]1(F)[C@H](Br)CC[C@H]1/C=N/O)c1cnco1: 0.023
- N#C/C(=N/[C@@]1(F)[C@@H](/C=N\O)CC[C@H]1Br)c1cnco1: 0.025